# Calculated heats of reaction (isolated molecules, 298.15 K, ±3 kJ/mol)

reaction                                                                       type                                             reaction enthalpy (kJ/mol)  ΔG (kJ/mol)  log10 K
CC(=O)NCCc1cccc(CN)c1 + O[N+](=O)[O-] → CC(=O)NCCc1cc(CN)ccc1[N+](=O)[O-] + O  nitration of the aromatic ring with nitric acid  -126                        -119         20.8
CC(=O)NCCc1cccc(CN)c1 + ClCl → NCc1cccc(CCNC(=O)CCl)c1 + Cl                    chlorination of a saturated carbon               -107                        -106         18.5
Fc1ccc(C2CC2)nn1 + ClCl → Fc1cc(Cl)c(C2CC2)nn1 + Cl                            chlorination of the aromatic ring                -115                        -113         19.8
Fc1ccc(C2CC2)nn1 + ClCl → Fc1ccc(C2CC2Cl)nn1 + Cl                              chlorination of a saturated carbon               -117                        -115         20.1
FC(F)(F)c1cnc(Cl)cn1 + O[N+](=O)[O-] → O=[N+]([O-])c1nc(C(F)(F)F)cnc1Cl + O    nitration of the aromatic ring with nitric acid  -78                         -73          12.8